Effects of one substituent, computed (gas phase, 298.15 K, from a machine-learned potential, ±0.6 kcal/mol)

Bond dissociation enthalpy

substituent: molecule; product; bond dissociation enthalpy (kcal/mol)
isopropenyl: C=C=CC(=C)C; [CH]=C=CC(=C)C + [H]; 84.0
amino: C=C=CN; [CH]=C=CN + [H]; 85.1
hydroxy: C=C=CO; [CH]=C=CO + [H]; 86.8
cyclopropyl: C=C=CC1CC1; [CH]=C=CC1CC1 + [H]; 87.9
acetyl: C=C=CC(C)=O; [CH]=C=CC(C)=O + [H]; 88.5
carboxymethyl: C=C=CCC(=O)O; [CH]=C=CCC(=O)O + [H]; 89.7
2-oxopropyl: C=C=CCC(C)=O; [CH]=C=CCC(C)=O + [H]; 89.8
ethyl: C=C=CCC; [CH]=C=CCC + [H]; 90.0
benzyl: C=C=CCc1ccccc1; [CH]=C=CCc1ccccc1 + [H]; 90.0
methylsulfinyl: C=C=CS(C)=O; [CH]=C=CS(C)=O + [H]; 90.1
isopropyl: C=C=CC(C)C; [CH]=C=CC(C)C + [H]; 90.2
cyanomethyl: C=C=CCC#N; [CH]=C=CCC#N + [H]; 90.6

methylthio: COP(=O)(OC)Oc1ccc(SC)cc1; COP(=O)(OC)Oc1c[c]c(SC)cc1 + [H]; 112.3
H: COP(=O)(OC)Oc1ccccc1; COP(=O)(OC)Oc1c[c]ccc1 + [H]; 112.8
formyl: COP(=O)(OC)Oc1ccc(C=O)cc1; COP(=O)(OC)Oc1c[c]c(C=O)cc1 + [H]; 113.4
acetoxy: COP(=O)(OC)Oc1ccc(OC(C)=O)cc1; COP(=O)(OC)Oc1c[c]c(OC(C)=O)cc1 + [H]; 113.9
ethynyl: C#Cc1ccc(OP(=O)(OC)OC)cc1; C#Cc1[c]cc(OP(=O)(OC)OC)cc1 + [H]; 114.0
methylsulfonyl: COP(=O)(OC)Oc1ccc(S(C)(=O)=O)cc1; COP(=O)(OC)Oc1c[c]c(S(C)(=O)=O)cc1 + [H]; 114.4
fluoro: COP(=O)(OC)Oc1ccc(F)cc1; COP(=O)(OC)Oc1c[c]c(F)cc1 + [H]; 115.3

Hydrolysis of the C(=O)-O bond with O

substituent: molecule; product; reaction enthalpy (kcal/mol)
aminomethyl: CC(CCN)OC(=O)CBr; CC(O)CCN + O=C(O)CBr; 2.5
carboxy: CC(CC(=O)O)OC(=O)CBr; CC(O)CC(=O)O + O=C(O)CBr; 2.7
phenoxy: CC(COc1ccccc1)OC(=O)CBr; CC(O)COc1ccccc1 + O=C(O)CBr; 3.0
isopropenyl: C=C(C)CC(C)OC(=O)CBr; C=C(C)CC(C)O + O=C(O)CBr; 4.2
vinyl: C=CCC(C)OC(=O)CBr; C=CCC(C)O + O=C(O)CBr; 4.3
2-hydroxyethyl: CC(CCCO)OC(=O)CBr; CC(O)CCCO + O=C(O)CBr; 5.1
H: CC(C)OC(=O)CBr; CC(C)O + O=C(O)CBr; 5.7
2-oxopropyl: CC(=O)CCC(C)OC(=O)CBr; CC(=O)CCC(C)O + O=C(O)CBr; 6.3
benzyl: CC(CCc1ccccc1)OC(=O)CBr; CC(O)CCc1ccccc1 + O=C(O)CBr; 6.7